Calculated geometry (isolated molecules, Å, at the energy minimum)

C/C=C/N(C)CC(C)=O, C7H13NO

Rotational constants (GHz): 1.737, 1.275, 0.889

22
C/C=C/N(C)CC(C)=O C7H13NO
H -1.3860 1.2867 0.6574
C -0.5065 -0.2195 -1.5037
O 0.4459 2.9198 0.1579
H 2.2946 0.8314 1.5777
C -0.3583 -0.9524 -0.3922
H -0.6179 -2.3540 1.7450
C -0.5279 -0.8298 -2.8710
H -0.4833 1.1349 2.1695
C -0.4449 0.9332 1.0962
H -0.2781 -2.0313 -0.4688
H -1.9740 -1.2230 1.8871
N -0.2294 -0.4826 0.9166
H -0.5339 -1.0280 2.9068
H -0.4658 -1.9160 -2.8155
H 0.3075 -0.4764 -3.4771
H -1.4424 -0.5702 -3.4047
C -0.8815 -1.3122 1.9155
H 2.1361 0.3970 -0.1110
C 0.6840 1.8002 0.5523
H 2.7858 2.0035 0.3180
C 2.0735 1.2305 0.5883
H -0.5975 0.8580 -1.4442

O=C1C=CC(=O)C(S)=C1, C6H4O2S

Rotational constants (GHz): 2.417, 1.136, 0.773

13
O=C1C=CC(=O)C(S)=C1 C6H4O2S
O 1.9011 1.7791 1.2746
C 1.1620 0.9872 0.7125
O -1.2659 -1.7044 -1.1782
S -2.8471 0.4575 0.1150
C -1.1179 0.2817 0.1127
C 1.7190 -0.1776 -0.0114
C -0.5487 -0.8982 -0.6156
H 1.2909 -1.9148 -1.1647
C -0.2952 1.1548 0.7308
H -3.0439 -0.6568 -0.6059
C 0.9181 -1.0534 -0.6289
H 2.7958 -0.2722 -0.0076
H -0.6681 2.0171 1.2667

COC(=O)C[C@H](N)C=O, C5H9NO3

Rotational constants (GHz): 2.821, 1.044, 0.932

18
COC(=O)C[C@H](N)C=O C5H9NO3
H -1.3072 -0.5161 1.2998
O 0.0154 -2.6948 0.7718
H 2.8194 0.0104 1.5303
H -1.8412 0.3160 -2.7442
C -1.7669 1.2654 -2.2210
H 0.8317 -0.6832 2.4923
H 1.9259 -2.1862 0.3775
H -0.9124 1.8182 -2.6015
C -0.4712 0.1258 1.0226
O -1.6268 1.0435 -0.8117
C 0.9361 -1.9176 0.7922
O 0.2795 -0.0503 -1.2569
H -2.6786 1.8397 -2.3346
C 0.8468 -0.5258 1.4104
N 1.9675 0.3449 1.1027
H 2.1124 0.3790 0.1016
C -0.5397 0.3512 -0.4634
H -0.5910 1.0799 1.5320

C#C[C@H]1CC[C@H](C)NC1, C8H13N

Rotational constants (GHz): 4.328, 0.949, 0.821

22
C#C[C@H]1CC[C@H](C)NC1 C8H13N
C -1.4638 0.4728 2.3840
C 1.5763 -0.2337 -2.3970
H 1.3419 0.4620 -3.2037
H -0.7386 2.3028 0.5230
H 1.6631 -1.2305 -2.8277
N 0.4161 1.1384 -0.7616
H 0.3014 1.8137 -1.5060
H 0.0099 -1.7376 1.7442
H -1.2105 -1.4283 0.5197
C -0.3997 0.3551 1.3894
C -0.2446 -1.0906 0.9049
C 0.5050 -0.2053 -1.3257
H -0.4581 -0.5035 -1.7743
H 0.8583 -2.1928 -0.5873
C -0.6742 1.2672 0.1926
C 0.8082 -1.1763 -0.1932
H -1.6489 0.9863 -0.2345
C -2.3640 0.5611 3.1819
H 0.5430 0.6779 1.8386
H 1.7920 -0.9279 0.2134
H 2.5380 0.0492 -1.9704
H -3.1507 0.6400 3.8899

C#C[C@H]1CC[C@@H](C)NC1, C8H13N

Rotational constants (GHz): 2.559, 1.199, 1.181

22
C#C[C@H]1CC[C@@H](C)NC1 C8H13N
C -0.1477 1.6413 -0.4571
H -2.0738 -0.0470 0.2749
H -1.8657 -0.1181 2.7380
H -1.0146 -0.4289 -2.0562
C -0.0680 -0.6135 -1.5409
N -0.4268 1.0484 0.8388
H 0.6005 -1.4919 0.3076
H -0.9223 -2.1469 -0.2853
C 2.0185 0.5452 -0.8836
C -0.3456 -1.2264 -0.1734
H 0.5152 -1.2935 -2.1614
H -0.3441 -1.0052 2.5974
H 4.0977 0.2579 -0.0244
C 3.1202 0.3909 -0.4163
H 0.3758 2.5844 -0.3072
H -1.8479 -1.7617 2.0741
C -1.3072 -0.8169 2.1187
H 0.7297 1.2106 -2.3781
H 0.4460 0.9267 1.3425
C 0.6607 0.7302 -1.3993
H -1.1036 1.8626 -0.9388
C -1.0968 -0.2481 0.7298

C#C[C@H]1C[C@@H](C(N)=O)N(CC)[C@](C)(C=O)C1, C12H18N2O2

Rotational constants (GHz): 0.616, 0.465, 0.363

34
C#C[C@H]1C[C@@H](C(N)=O)N(CC)[C@](C)(C=O)C1 C12H18N2O2
C 1.1761 -2.4688 -2.1796
H -3.0981 -0.1671 2.8859
C 1.9187 -3.3246 -2.5916
H -0.3817 1.6459 2.9948
H -1.7219 1.9649 -1.1294
H 1.4558 2.5648 -1.5821
H 1.3174 1.3277 3.3404
H 1.9330 2.0364 0.0308
C 1.0632 -0.1060 -1.4969
O -2.1581 -2.2177 1.7752
C 0.5879 0.3511 1.5673
O -0.9631 1.3231 -2.8867
H 1.3765 0.2526 -2.4767
H 0.8732 2.4507 2.0560
H -1.8988 -0.4278 -0.5599
H 1.9674 -0.2854 -0.9105
H 2.5626 -4.0822 -2.9630
C -0.9216 1.4430 -1.6888
N -2.5576 -0.0047 2.0569
H 0.3106 -0.5525 2.1120
C -1.1577 -0.6848 0.2091
C 0.5998 1.5177 2.5419
H -0.9610 -2.7228 -0.4472
N -0.3736 0.5345 0.4618
C 0.2982 -1.4265 -1.6519
C -1.9871 -1.0641 1.4343
C -0.3306 -1.8457 -0.3190
C 0.2323 0.9790 -0.8071
H -2.2711 0.9227 1.8020
H 0.4912 3.0425 -0.1745
C 1.0796 2.2373 -0.6142
H 0.4487 -2.1140 0.3967
H -0.5073 -1.2670 -2.3748
H 1.5972 0.1678 1.1888